Isomers, computed (gas phase, 298.15 K)

**C12H18N2O3S (±3 kJ/mol)**

isomer	relative enthalpy (kJ/mol)
CC(C)(C)c1cccc(S(=O)(=O)NCC(N)=O)c1	0
CC(=O)Nc1cccc(S(=O)(=O)NCC(C)C)c1	15
CS[C@@]1(COc2cc[nH]c2)CCCN(C(=O)O)C1	47
CCO[C@@H]1CC[C@H](NS(=O)(=O)c2ccncc2)C1	125
C[C@@](c1ccccc1)(C1CN(CO)C1)S(N)(=O)=O	164
O=S(=O)(Nc1cocn1)[C@@]12CCCCC[C@@H]1CC2	172
O=S(=O)(Nc1cnoc1)[C@@H]1CCC[C@@H]2CCC[C@H]21	200
COC(=O)[C@@H]1CCC[C@H](CSc2cnno2)CC1	218
O=C(O)[C@@H]1CCC[C@@H]2O[C@@H](/N=N/C3CC3)C[C@H]2S1	223
O=S(=O)(Nc1nc(CC2CCC2)co1)C1CCC1	250
O=S(=O)(c1ccon1)[C@@]12CCCC[C@H]1CCNC2	251
C=Cc1cc(CO)c(NN)c(OCC)c1SCO	275

**C14H23F3N2OS (±1.3 kJ/mol)**

isomer	relative enthalpy (kJ/mol)
FC(F)(F)O[C@@H]1CNC[C@@H]2C[C@@]21CS[C@H]1CCCCCN1	0
FC(F)(F)O[C@@H]1CNC[C@H]2C[C@@]21CS[C@@H]1CCCCCN1	146

**C15H21N3O (±1.2 kJ/mol)**

isomer	relative enthalpy (kJ/mol)
NNc1ccc(/C=C/C(=O)[C@@H]2CCCCNC2)cc1	0
NNc1ccc(/C=C\C(=O)[C@@H]2CCCCNC2)cc1	15

**C16H30N2O5S (±1.4 kJ/mol)**

isomer	relative enthalpy (kJ/mol)
CO[C@@H]1[C@@](NC(C)=O)([C@@H](CO)N(C)C)C[C@H](C(C)=O)[C@]1(CO)SC	0
CO[C@@H]1[C@@](NC(C)=O)([C@@H](CO)N(C)C)C[C@@H](C(C)=O)[C@]1(CO)SC	5
CO[C@@H]1[C@@](NC(C)=O)([C@@H](CO)N(C)C)C[C@H](C(C)=O)[C@@]1(CO)SC	17
CO[C@@H]1[C@@](NC(C)=O)([C@H](CO)N(C)C)C[C@@H](C(C)=O)[C@@]1(CO)SC	18

**C9H10BClO2 (±1 kJ/mol)**

isomer	relative enthalpy (kJ/mol)
OB(O)C/C=C/c1ccc(Cl)cc1	0
OB(O)C/C=C\c1ccc(Cl)cc1	6

**C19H25N2O2P (±4 kJ/mol)**

isomer	relative enthalpy (kJ/mol)
CN(C)[C@@H]1[C@@H](OC(=O)c2ccnc3ccccc23)CC[C@H]1P(C)C	0
COc1cccc(NC(=O)c2ccc(P(C)C)nc2)c1C(C)(C)C	32

**C9H10O2 (±0.9 kJ/mol)**

isomer	relative enthalpy (kJ/mol)
C=C/C=C(\C(=C)C)C(=O)C=O	0
C=C/C=C(/C(=C)C)C(=O)C=O	6

**C13H16Cl2F2N2O3 (±1.3 kJ/mol)**

isomer	relative enthalpy (kJ/mol)
C#CN(C)C(=O)CC(F)(F)[N@@]1C[C@]1(C(=O)O)C(C)(CCl)CCl	0
C#CN(C)C(=O)CC(F)(F)[N@@]1C[C@@]1(C(=O)O)C(C)(CCl)CCl	31